**Calculated conformers (isolated molecules, atoms numbered as in the SMILES, hydrogens last, ±0.4 kJ/mol)**

NC(=O)CNc1ccccc1:

conformer: shape | energy above the lowest (kJ/mol)
1: H12-N1-C2-O3 -6°; N1-C2-C4-N5 -20°; C2-C4-N5-C6 -84°; C4-N5-C6-C7 -162° | 0.00
2: H12-N1-C2-O3 -173°; N1-C2-C4-N5 -165°; C2-C4-N5-C6 -161°; C4-N5-C6-C7 -21° | 5.94
3: H12-N1-C2-O3 -10°; N1-C2-C4-N5 -9°; C2-C4-N5-C6 -67°; C4-N5-C6-C7 167° | 6.62
4: H12-N1-C2-O3 -171°; N1-C2-C4-N5 23°; C2-C4-N5-C6 -174°; C4-N5-C6-C7 -165° | 9.34

CC(C)OC[C@H]1CCNC1:

1: C1-C2-O4-C5 -161°; C2-O4-C5-C6 177°; O4-C5-C6-C7 -60° | 0.00
2: C1-C2-O4-C5 158°; C2-O4-C5-C6 168°; O4-C5-C6-C7 176° | 1.60
3: C1-C2-O4-C5 -167°; C2-O4-C5-C6 171°; O4-C5-C6-C7 -178° | 3.49
4: C1-C2-O4-C5 -169°; C2-O4-C5-C6 166°; O4-C5-C6-C7 -56° | 3.93
5: C1-C2-O4-C5 -166°; C2-O4-C5-C6 175°; O4-C5-C6-C7 61° | 4.85

CS(=O)(=O)C(=C=O)C[N+](=O)[O-]:

1: C1-S2-C5-C6 -98°; S2-C5-C8-N9 -91°; C5-C8-N9-O10 10° | 0.00
2: C1-S2-C5-C6 -103°; S2-C5-C8-N9 -96°; C5-C8-N9-O10 80° | 1.88

CC(C)[C@]1([C@H](C)B(O)O)CCCSC1:

1: C1-C2-C4-C5 -43°; C2-C4-C5-C6 -65°; C4-C5-B7-O8 75°; C5-B7-O8-H26 176°; C5-B7-O9-H27 -178°; C2 on C4 axial; C5 on C4 equatorial | 0.00
2: C1-C2-C4-C5 -59°; C2-C4-C5-C6 -60°; C4-C5-B7-O8 -111°; C5-B7-O8-H26 -180°; C5-B7-O9-H27 177° | 0.36
3: C1-C2-C4-C5 59°; C2-C4-C5-C6 -78°; C4-C5-B7-O8 -90°; C5-B7-O8-H26 178°; C5-B7-O9-H27 -178° | 9.96
4: C1-C2-C4-C5 47°; C2-C4-C5-C6 61°; C4-C5-B7-O8 130°; C5-B7-O8-H26 176°; C5-B7-O9-H27 -176° | 17.00